## Reaction energies (calculated, gas phase, 298.15 K, ±1.1 kcal/mol)

{"reaction": "O=C(CNC(C=NO)c1ccccc1NO)c1nnno1 + methylamine (CN) -> CN=C(CNC(C=NO)c1ccccc1NO)c1nnno1 + water (O)", "heat_of_reaction_kcal_per_mol": -2.2, "delta_g_kcal_per_mol": -0.6}
{"reaction": "O=C(CNC(C=NO)c1ccccc1NO)c1nnno1 + chlorine (ClCl) -> O=C(CNC(C=NO)c1cc(Cl)ccc1NO)c1nnno1 + hydrogen chloride (Cl)", "heat_of_reaction_kcal_per_mol": -26.1, "delta_g_kcal_per_mol": -26.0}
{"reaction": "O=C(CNC(C=NO)c1ccccc1NO)c1nnno1 + nitric acid (O[N+](=O)[O-]) -> O=C(CNC(C=NO)c1ccc([N+](=O)[O-])cc1NO)c1nnno1 + water (O)", "heat_of_reaction_kcal_per_mol": -27.9, "delta_g_kcal_per_mol": -26.6}
{"reaction": "O=C(CNC(C=NO)c1ccccc1NO)c1nnno1 + methane (C) -> Cc1ccccc1NO + O=C(CNCC=NO)c1nnno1", "heat_of_reaction_kcal_per_mol": 6.9, "delta_g_kcal_per_mol": 2.8}